# Electron affinities of radicals (calculated, gas phase, 298.15 K, ±0.6 kcal/mol)

radical,anion,electron affinity (kcal/mol)
C=CCC(=O)Nc1cccc(C[NH])c1,C=CCC(=O)Nc1cccc(C[NH-])c1,27.9
C=C[CH]C(=O)Nc1cccc(CN)c1,C=C[CH-]C(=O)Nc1cccc(CN)c1,42.9
C=CCC(=O)[N]c1cccc(CN)c1,C=CCC(=O)[N-]c1cccc(CN)c1,67.5